Bond dissociation enthalpy by substituent (calculated, isolated molecules, 298.15 K, machine-learned potential, ±0.5 kcal/mol)

substituent: molecule; product; bond dissociation enthalpy (kcal/mol)
aminomethyl: C#CCS(=O)(=O)NCCN; C#C[CH2] + NCCN[S](=O)=O; 60.6
methoxycarbonyl: C#CCS(=O)(=O)NCC(=O)OC; C#C[CH2] + COC(=O)CN[S](=O)=O; 60.8
hydroxymethyl: C#CCS(=O)(=O)NCCO; C#C[CH2] + O=[S](=O)NCCO; 60.9
H: C#CCS(=O)(=O)NC; C#C[CH2] + CN[S](=O)=O; 60.9
dimethylamino: C#CCS(=O)(=O)NCN(C)C; C#C[CH2] + CN(C)CN[S](=O)=O; 61.0
vinyl: C#CCS(=O)(=O)NCC=C; C#C[CH2] + C=CCN[S](=O)=O; 61.1
tert-butyl: C#CCS(=O)(=O)NCC(C)(C)C; C#C[CH2] + CC(C)(C)CN[S](=O)=O; 61.1
acetamido: C#CCS(=O)(=O)NCNC(C)=O; C#C[CH2] + CC(=O)NCN[S](=O)=O; 61.9
bromo: C#CCS(=O)(=O)NCBr; C#C[CH2] + O=[S](=O)NCBr; 62.2
acetoxy: C#CCS(=O)(=O)NCOC(C)=O; C#C[CH2] + CC(=O)OCN[S](=O)=O; 63.1
hydroxy: C#CCS(=O)(=O)NCO; C#C[CH2] + O=[S](=O)NCO; 63.2
methylsulfonyl: C#CCS(=O)(=O)NCS(C)(=O)=O; C#C[CH2] + CS(=O)(=O)CN[S](=O)=O; 63.2

aminomethyl: NCCCc1ccccc1; NCCCc1c[c]ccc1 + [H]; 112.3
amino: NCCc1ccccc1; NCCc1c[c]ccc1 + [H]; 112.4
dimethylamino: CN(C)CCc1ccccc1; CN(C)CCc1c[c]ccc1 + [H]; 112.5
methoxycarbonyl: COC(=O)CCc1ccccc1; COC(=O)CCc1c[c]ccc1 + [H]; 112.5
carboxy: O=C(O)CCc1ccccc1; O=C(O)CCc1c[c]ccc1 + [H]; 112.5
methoxy: COCCc1ccccc1; COCCc1c[c]ccc1 + [H]; 112.5
hydroxy: OCCc1ccccc1; OCCc1c[c]ccc1 + [H]; 112.6
ethynyl: C#CCCc1ccccc1; C#CCCc1c[c]ccc1 + [H]; 112.6
mercapto: SCCc1ccccc1; SCCc1c[c]ccc1 + [H]; 112.6
acetoxy: CC(=O)OCCc1ccccc1; CC(=O)OCCc1c[c]ccc1 + [H]; 112.6
fluoro: FCCc1ccccc1; FCCc1c[c]ccc1 + [H]; 112.7
chloro: ClCCc1ccccc1; ClCCc1c[c]ccc1 + [H]; 112.7

formyl: CC(C)(C=O)CN; C[C](C)C=O + [CH2]N; 69.7
carbamoyl: CC(C)(CN)C(N)=O; C[C](C)C(N)=O + [CH2]N; 76.2
tert-butyl: CC(C)(C)C(C)(C)CN; C[C](C)C(C)(C)C + [CH2]N; 76.3
methoxy: COC(C)(C)CN; CO[C](C)C + [CH2]N; 78.4
acetamido: CC(=O)NC(C)(C)CN; C[C](C)NC(C)=O + [CH2]N; 79.4
methyl: CC(C)(C)CN; C[C](C)C + [CH2]N; 79.6
methylsulfonyl: CC(C)(CN)S(C)(=O)=O; C[C](C)S(C)(=O)=O + [CH2]N; 80.1
H: CC(C)CN; C[CH]C + [CH2]N; 80.5
aminomethyl: CC(C)(CN)CN; C[C](C)CN + [CH2]N; 80.7
trifluoromethyl: CC(C)(CN)C(F)(F)F; C[C](C)C(F)(F)F + [CH2]N; 80.8
hydroxy: CC(C)(O)CN; C[C](C)O + [CH2]N; 81.1
acetoxy: CC(=O)OC(C)(C)CN; C[C](C)OC(C)=O + [CH2]N; 81.7